Geometry, computed (gas phase, Å, at the energy minimum):

16
C5H7NO3
H 2.6646 -2.0349 -0.2271
O -2.0023 2.1377 0.9393
H 1.2611 -1.4348 1.6046
C 0.4058 -0.5067 -0.1094
H -0.1643 1.6428 -1.8171
C -1.1255 1.4661 0.1847
C 0.8616 -1.7520 0.6382
H 1.4728 -2.8297 -0.9562
H -0.0303 -2.3411 0.8682
C -0.5698 0.3190 0.6256
O 0.8330 -0.2542 -1.2213
H -0.8653 -0.0275 1.6081
C -0.8644 2.1194 -1.1314
H -2.2581 2.9159 0.4152
N 1.8297 -2.5762 -0.0440
O -1.4484 3.1560 -1.3772

Structure: NCC(=O)/C=C(/O)C=O